Reaction enthalpies from bond strengths, calculated (gas phase, 298.15 K, bond dissociation enthalpies in kcal/mol, machine-learned potential, ±0.5 kcal/mol)

O=C1C=C(CO)C(=O)O1 + hydrogen chloride, Cl -> OCCl + O=C1C=CC(=O)O1: ΔH 8.9 kcal/mol
  broken: C-C in O=C1C=C(CO)C(=O)O1 108.0, Cl-H in hydrogen chloride, Cl 103.0
  formed: C-Cl in OCCl 83.2, C-H in O=C1C=CC(=O)O1 118.9